A distorted molecule, calculated positions (Å), relaxed positions (Å), forces (meV/Å, ±9) and work on the way back, half of force times distance (meV). Atoms in the order of the SMILES, hydrogens last

## OC[C@H]1O[C@H]1C(F)F

atom	x (Å)	y (Å)	z (Å)	x0 (Å)	y0 (Å)	z0 (Å)	Fx (meV/Å)	Fy (meV/Å)	Fz (meV/Å)	work (meV)
O1	-1.389	0.434	-1.081	-1.504	0.428	-1.106	2287	10688	-11068	-25
C2	-1.212	1.092	0.001	-1.119	1.165	0.030	10491	4998	-3453	620
C3	-0.310	0.364	0.824	-0.262	0.373	0.988	4227	-1430	8008	752
O4	-0.433	-1.058	1.058	-0.498	-1.040	1.006	942	1320	-963	6
C5	1.006	-0.551	0.722	0.793	-0.565	0.614	-7688	666	-4792	1073
C6	1.191	-0.853	-0.829	1.219	-0.821	-0.799	1760	-1344	4613	72
F7	1.816	-2.093	-0.890	1.754	-2.067	-0.873	-1202	133	-705	33
F8	2.233	-0.029	-1.038	2.210	0.059	-1.103	-56	1222	-2044	121
H9	-1.652	-0.234	-0.753	-1.858	-0.408	-0.787	-5940	-15208	5025	1849
H10	-1.894	1.365	0.572	-1.996	1.520	0.578	-7053	2472	4317	564
H11	-0.546	2.139	-0.353	-0.568	2.038	-0.321	-1980	-2450	1397	168
H12	-0.367	0.927	1.877	-0.178	0.816	1.975	584	-1199	-1896	29
H13	1.653	-0.905	1.434	1.581	-0.767	1.330	1759	-12	1511	-143
H14	0.218	-0.793	-1.396	0.426	-0.731	-1.532	1867	141	50	195

Sum of the work: 5315 meV. Energy above the relaxed shape: 5059 meV